**Calculated geometry (isolated molecules, Å, at the energy minimum)**

31
C9H18O2SSi
Si 0.8177 1.2884 -1.0998
S -2.1514 0.3001 1.7365
C 0.5499 0.9970 -2.9225
C -0.3863 2.5451 -0.4332
C -0.8508 -0.8851 -0.4167
H -0.2131 3.5201 -0.8916
H -3.1774 -0.5740 3.6653
H -2.9284 -1.0496 -0.1059
C 2.5766 1.7961 -0.7585
H -0.9320 -1.4879 -1.3167
H 1.2028 0.2020 -3.2839
H 0.7067 -0.1779 0.8831
H 2.7317 1.9648 0.3078
H 2.8280 2.7179 -1.2851
H 0.4920 -2.0792 1.7506
H -0.2758 2.6500 0.6468
H -0.4818 0.7114 -3.1327
H 0.7678 1.8999 -3.4951
H 2.4542 -3.0186 -0.4468
H -2.3348 -1.8511 2.7358
O -0.8188 0.4710 2.3668
H -3.9312 -1.2351 2.1900
C -1.9831 -0.6648 0.2590
C 0.5243 -0.3556 -0.1766
O 1.4923 -1.2774 -0.7041
C -2.9904 -0.9849 2.6767
H 1.5240 -3.6190 1.6957
H -1.4191 2.2604 -0.6410
C 1.7330 -2.3828 0.0477
C 1.2048 -2.7000 1.2305
H 3.2686 1.0188 -1.0822
SMILES: C=CO[C@H](/C=C\[S@@](C)=O)[Si](C)(C)C

33
C13H16O3S
C 2.8500 2.5634 -2.7668
C -1.3075 -0.2400 2.9682
H -1.0639 2.2339 -2.7312
H 3.2801 1.6007 -3.0484
O 0.7600 -1.8744 2.4843
C 0.8343 1.6240 -1.9655
H 2.5886 0.7912 -1.0244
H 3.1395 3.3154 -3.4930
H -3.3787 -2.8473 -1.3691
C -1.3714 -1.0852 0.5567
C -1.2787 -3.0672 -1.4599
C 1.5114 0.7811 -1.0893
H -2.3441 0.6517 -1.3095
H 2.0863 0.0643 4.1720
H -0.2987 -2.7585 -1.1340
H 1.3074 -0.7610 0.3955
C -0.5984 -0.1536 -0.3535
C 1.1275 0.3930 3.7782
H -0.7414 -1.9209 0.8533
C -1.2660 0.6968 -1.2373
H 0.6409 1.0633 4.4842
H 3.2194 2.8494 -1.7803
C -1.8623 -0.3318 1.7596
O -2.5642 -1.5650 -0.0642
H -2.7741 0.2286 1.5810
H -1.3491 -3.8456 -2.2025
C -2.4113 -2.5324 -1.0053
S 0.1268 -1.0894 3.5710
C 0.7867 -0.1026 -0.2888
H 1.2478 0.8650 2.8056
H -1.7749 0.3571 3.7434
C -0.5595 1.5766 -2.0375
O 1.4375 2.5196 -2.7928
SMILES: C=CO[C@H](/C=C\[S@](C)=O)c1ccc(OC)cc1

31
C12H13NO4S
O 4.7475 3.4073 -1.1746
N 3.5928 3.6711 -0.8724
H 0.8268 -3.4655 2.0608
H 1.0439 3.8451 -0.1601
H 2.7645 -0.7971 -0.1742
H -0.4605 1.9439 0.4544
H -3.8878 -1.9733 0.0382
O 3.1193 4.7978 -0.8497
H 0.1860 -1.7916 -1.3822
H -1.5316 -3.5380 2.5424
C -0.4955 -1.1766 -0.8025
C 0.5690 1.7641 0.1720
O -2.6410 0.4443 0.7544
C 2.7106 2.5542 -0.5128
C -1.1447 -2.7039 1.9790
H -4.4278 -1.5187 -1.6130
C 0.1640 -2.6803 1.7274
C 1.3957 2.8258 -0.1668
C -1.6975 -0.9337 -1.3249
O 0.8738 -1.7284 1.0630
H -5.1205 -0.6947 -0.1912
C 0.1147 -0.6730 0.4834
H -0.6438 -0.3201 1.1758
C 2.3861 0.2141 -0.1856
C -4.2311 -1.1645 -0.6030
C 1.0591 0.4584 0.1626
H 4.2561 1.1068 -0.7961
C 3.2245 1.2671 -0.5260
S -2.9632 0.1104 -0.6553
H -1.9600 -1.3255 -2.3013
H -1.8293 -1.9257 1.6781
SMILES: C=CO[C@H](/C=C\[S@@](C)=O)c1ccc([N+](=O)[O-])cc1